Distorted molecules: calculated positions (Å) and forces (eV/Å, ±0.009); atoms in the order of the SMILES, hydrogens last

**O=C(O)C[C@@H]1CC[C@@H](CCO)CC1**

Energy above the relaxed shape: 11.80 eV

Positions:
O1 -1.57 -3.71 -0.70
C2 -0.50 -3.83 -0.89
O3 0.03 -4.92 -1.62
C4 0.65 -2.94 -0.47
C5 0.14 -1.68 0.11
C6 -0.48 -0.84 -0.90
C7 -0.94 0.59 -0.31
C8 0.07 1.42 0.37
C9 -0.15 2.77 1.05
C10 -0.76 3.69 -0.19
O11 0.06 3.97 -0.92
C12 0.86 0.64 1.42
C13 1.26 -0.72 0.92
H14 -0.77 -5.30 -1.87
H15 1.12 -3.50 0.40
H16 1.15 -2.83 -1.16
H17 -0.59 -1.89 1.01
H18 0.51 -0.49 -1.51
H19 -1.12 -1.23 -1.36
H20 -1.24 1.27 -1.19
H21 -1.66 0.47 0.25
H22 1.10 1.61 -0.35
H23 -0.89 2.48 1.66
H24 0.56 3.05 1.55
H25 -1.11 4.63 0.45
H26 -1.59 3.47 -0.64
H27 0.18 4.67 -1.59
H28 1.65 1.08 1.84
H29 -0.04 0.23 1.97
H30 2.16 -0.70 0.29
H31 1.56 -1.62 1.76

Forces:
O1 -10.67 1.09 1.82
C2 11.26 -1.30 -2.01
O3 1.06 1.88 1.15
C4 -8.71 -3.53 13.80
C5 -0.39 2.60 4.65
C6 11.61 9.73 5.82
C7 5.59 1.53 -7.70
C8 8.22 0.64 -0.58
C9 -8.73 -3.56 -10.73
C10 -8.71 0.96 17.20
O11 16.99 4.32 -13.95
C12 -5.84 -5.29 -1.64
C13 1.37 -5.53 -0.41
H14 -1.85 -1.75 -1.04
H15 0.08 0.42 -1.39
H16 9.68 1.92 -12.17
H17 0.93 -0.01 -1.81
H18 -2.50 -0.99 0.30
H19 -9.51 -5.54 -7.27
H20 -0.08 -1.36 1.01
H21 -7.50 -1.22 5.47
H22 -2.92 -0.24 0.64
H23 -3.38 -0.11 2.80
H24 7.96 3.65 4.57
H25 -0.01 -0.93 -0.37
H26 -5.54 -2.98 -1.57
H27 -1.23 -0.71 1.26
H28 2.31 1.97 2.11
H29 1.12 1.28 1.55
H30 -0.14 0.15 -0.07
H31 -0.50 2.94 -1.45

**N/N=C\C(=O)O**

Energy above the relaxed shape: 3.02 eV

Positions:
N1 -1.28 -0.25 1.28
N2 -0.29 -0.93 0.89
C3 0.74 -0.74 0.05
C4 0.45 0.52 -0.70
O5 -0.44 1.43 -0.70
O6 1.38 0.55 -1.62
H7 -1.80 -0.69 1.90
H8 -1.31 0.41 0.77
H9 1.42 -1.43 -0.38
H10 1.13 1.27 -2.12

Forces:
N1 4.67 -7.43 3.47
N2 4.66 -6.26 0.66
C3 -6.39 4.47 1.52
C4 -0.46 1.08 -0.27
O5 2.10 -3.23 0.95
O6 1.63 -1.42 -0.03
H7 -3.30 -1.66 3.02
H8 -2.89 12.54 -7.42
H9 0.34 -0.87 0.44
H10 -0.37 2.79 -2.35